Heats of reaction, computed (isolated molecules, 298.15 K, machine-learned potential, ±0.03 eV)

reaction: type; reaction enthalpy (eV)
CC(=O)Nc1nncc(B(O)O)n1 + ClCl (chlorine) -> O=C(CCl)Nc1nncc(B(O)O)n1 + Cl (hydrogen chloride): chlorination of a saturated carbon; -1.073
CC(=O)Nc1nnco1 + O[N+](=O)[O-] (nitric acid) -> CC(=O)Nc1nnc([N+](=O)[O-])o1 + O (water): nitration of the aromatic ring with nitric acid; -0.683
CC(=O)Nc1nnnn1C(=O)CCC(=O)OCCN + [H][H] (hydrogen) -> CC(=O)Nc1nnnn1C(O)CCC(=O)OCCN: hydrogenation of the C=O bond; -0.402
CC(=O)Nc1nnnn1C=NO + O (water) -> CC(=O)O (acetic acid) + Nc1nnnn1C=NO: hydrolysis of the C(=O)-N bond; -0.016
CC(=O)Nc1nnno1 + O (water) -> CC(=O)O (acetic acid) + Nc1nnno1: hydrolysis of the C(=O)-N bond; -0.161
CC(=O)Nc1noc(NN)c1S(=O)(=O)NCCO + ClCl (chlorine) -> CC(=O)Nc1noc(NN)c1S(=O)(=O)NC(Cl)CO + Cl (hydrogen chloride): chlorination of a saturated carbon; -1.220